Calculated reaction energies (isolated molecules, 298.15 K, machine-learned potential, ±0.8 kcal/mol)

reaction: heat of reaction (kcal/mol) | Gibbs energy of reaction (kcal/mol)
O=C(Nc1ccccn1)NC1CSCN1 + water (O) ⇌ 2-aminopyridine (Nc1ccccn1) + O=C(O)NC1CSCN1: 4.2 | 2.1
O=C(Nc1ccccn1)NC1CSCN1 + nitric acid (O[N+](=O)[O-]) ⇌ O=C(Nc1cc([N+](=O)[O-])ccn1)NC1CSCN1 + water (O): -26.1 | -24.6
O=C(Nc1ccccn1)NC1CSCN1 + water (O) ⇌ NC1CSCN1 + O=C(O)Nc1ccccn1: 5.2 | 3.0
O=C(Nc1ccccn1)NC1CSCN1 + chlorine (ClCl) ⇌ O=C(Nc1ccccn1)NC1(Cl)CSCN1 + hydrogen chloride (Cl): -31.9 | -31.0
O=C(Nc1ccccn1)NC1CSCN1 + hydrogen peroxide (OO) ⇌ O=C(Nc1ccccn1)NC1CS(=O)CN1 + water (O): -51.8 | -50.5
O=C(Nc1ccccn1)NC1CSCN1 + chlorine (ClCl) ⇌ O=C(Nc1cccc(Cl)n1)NC1CSCN1 + hydrogen chloride (Cl): -28.9 | -28.3
O=C(Nc1ccccn1)NC1CSCN1 + nitric acid (O[N+](=O)[O-]) ⇌ O=C(Nc1ccc([N+](=O)[O-])cn1)NC1CSCN1 + water (O): -27.9 | -26.6
O=C(Nc1ccccn1)NC1CSCN1 + chlorine (ClCl) ⇌ O=C(Nc1ncccc1Cl)NC1CSCN1 + hydrogen chloride (Cl): -27.7 | -26.9
C#Cc1ccncc1CN + nitric acid (O[N+](=O)[O-]) ⇌ C#Cc1c(CN)cncc1[N+](=O)[O-] + water (O): -23.8 | -22.3
C#Cc1ccncc1CN + chlorine (ClCl) ⇌ C#Cc1cc(Cl)ncc1CN + hydrogen chloride (Cl): -30.3 | -29.8
C#Cc1ccncc1CN + chlorine (ClCl) ⇌ C#Cc1ccncc1C(N)Cl + hydrogen chloride (Cl): -32.2 | -31.4
C#Cc1ccncc1CN + hydrogen ([H][H]) ⇌ C=Cc1ccncc1CN: -40.3 | -31.3
C#Cc1ccncc1CN + methane (C) ⇌ acetylene (C#C) + Cc1ccncc1CN: 7.4 | 7.3
C#Cc1ccncc1CN + nitric acid (O[N+](=O)[O-]) ⇌ C#Cc1cc([N+](=O)[O-])ncc1CN + water (O): -28.1 | -26.8
C#Cc1ccncc1CN + methane (C) ⇌ C#Cc1ccncc1C + methylamine (CN): 4.0 | 1.7
C#Cc1ccncc1CN + chlorine (ClCl) ⇌ C#Cc1c(Cl)cncc1CN + hydrogen chloride (Cl): -27.7 | -27.2